**Calculated enthalpies of homolysis (isolated molecules, 298.15 K, from a machine-learned potential, ±0.6 kcal/mol)**

CC(=O)OCC(N)c1ccc(C)cc1

bond: radicals formed | enthalpy of homolysis (kcal/mol)
- C-C: [CH2]OC(C)=O + Cc1ccc([CH]N)cc1 | 72.3
- C-N: CC(=O)OC[CH]c1ccc(C)cc1 + [NH2] | 76.7
- C-H: CC(=O)OC[C](N)c1ccc(C)cc1 + [H] | 80.0
- C-O: CC([O])=O + [CH2]C(N)c1ccc(C)cc1 | 90.7
- C-H: [CH2]c1ccc(C(N)COC(C)=O)cc1 + [H] | 92.1
- C-C: CC(=O)OC[CH]N + Cc1cc[c]cc1 | 94.1
- C-C: [CH3] + Cc1ccc(C(N)CO[C]=O)cc1 | 94.1
- C-H: [CH2]C(=O)OCC(N)c1ccc(C)cc1 + [H] | 98.5
- C-O: C[C]=O + Cc1ccc(C(N)C[O])cc1 | 99.4
- C-H: CC(=O)O[CH]C(N)c1ccc(C)cc1 + [H] | 100.3
- N-H: CC(=O)OCC([NH])c1ccc(C)cc1 + [H] | 101.3
- C-C: CC(=O)OCC(N)c1cc[c]cc1 + [CH3] | 103.3
- C-H: CC(=O)OCC(N)c1c[c]c(C)cc1 + [H] | 112.3
- C-H: CC(=O)OCC(N)c1[c]cc(C)cc1 + [H] | 112.9

CC(=O)OC=C=Cc1ccc(F)cc1

- C-O: CC([O])=O + [CH]=C=Cc1ccc(F)cc1 | 68.9
- C-O: C[C]=O + [O]C=C=Cc1ccc(F)cc1 | 76.5
- C-H: CC(=O)OC=C=[C]c1ccc(F)cc1 + [H] | 84.4
- C-H: CC(=O)O[C]=C=Cc1ccc(F)cc1 + [H] | 92.1
- C-C: [CH]=C=COC(C)=O + Fc1cc[c]cc1 | 94.5
- C-C: [CH3] + O=[C]OC=C=Cc1ccc(F)cc1 | 95.1
- C-H: [CH2]C(=O)OC=C=Cc1ccc(F)cc1 + [H] | 98.3
- C-H: CC(=O)OC=C=Cc1[c]cc(F)cc1 + [H] | 113.4
- C-H: CC(=O)OC=C=Cc1c[c]c(F)cc1 + [H] | 115.1
- C-F: CC(=O)OC=C=Cc1cc[c]cc1 + [F] | 126.7